**Computed proton affinities (isolated molecules, 298.15 K, ±0.03 eV)**

**O=C(O)C1CCCCC1C1CC1**

ion formed: atom | proton affinity (eV)
OC(=[OH+])C1CCCCC1C1CC1: O | 8.548

**C=CC=C(CO)C(=O)c1ccc(C(F)(F)F)cc1**

C=CC=C(CO)C(=[OH+])c1ccc(C(F)(F)F)cc1: O | 9.287